Computed geometry (gas phase, Å, at the energy minimum):

COc1ccc(/C=C\C=C\C(C)(C)C)cc1, C15H20O

36
COc1ccc(/C=C\C=C\C(C)(C)C)cc1
C -4.4143 -0.0771 3.3738
O -3.4048 -0.9597 3.8218
C -2.4334 -1.2861 2.9284
C -1.4589 -2.1753 3.3865
C -0.4317 -2.5658 2.5492
C -0.3268 -2.0767 1.2384
C 0.7821 -2.5302 0.3890
C 1.4552 -1.8194 -0.5363
C 1.2906 -0.4089 -0.8437
C 1.9280 0.1846 -1.8635
C 1.8468 1.6321 -2.2652
C 3.2582 2.2265 -2.2259
C 1.3195 1.7014 -3.7024
C 0.9323 2.4400 -1.3523
C -1.3240 -1.2107 0.7928
C -2.3699 -0.8096 1.6227
H -3.9937 0.8833 3.0708
H -4.9723 -0.5067 2.5399
H -5.0800 0.0696 4.2174
H -1.5327 -2.5490 4.3977
H 0.3147 -3.2596 2.9140
H 1.0958 -3.5555 0.5500
H 2.2290 -2.3348 -1.0945
H 0.6468 0.1739 -0.1985
H 2.5722 -0.4281 -2.4917
H 3.2439 3.2618 -2.5702
H 3.6592 2.2051 -1.2127
H 3.9344 1.6643 -2.8712
H 1.9585 1.1316 -4.3783
H 0.3105 1.2935 -3.7642
H 1.2962 2.7357 -4.0491
H -0.0860 2.0495 -1.3643
H 1.2907 2.4312 -0.3227
H 0.8988 3.4766 -1.6892
H -1.3099 -0.8627 -0.2304
H -3.1253 -0.1447 1.2337

Rotational constants (GHz): 0.959, 0.209, 0.182

O=C(N[C@H](Cl)Br)c1ccccc1, C8H7BrClNO

19
O=C(N[C@H](Cl)Br)c1ccccc1
O 0.8583 -0.0530 2.1923
C 0.5807 0.3673 1.0881
N 1.0163 1.6044 0.6543
C 1.9110 2.3375 1.4540
Cl 1.6820 4.0711 1.2101
Br 3.7850 1.8760 1.0899
C -0.2508 -0.3943 0.1151
C -0.2927 -1.7806 0.2559
C -1.0480 -2.5443 -0.6224
C -1.7773 -1.9261 -1.6340
C -1.7510 -0.5423 -1.7662
C -0.9847 0.2248 -0.8965
H 1.0100 1.8052 -0.3318
H 1.7562 2.0891 2.4946
H 0.2716 -2.2371 1.0562
H -1.0713 -3.6193 -0.5178
H -2.3706 -2.5211 -2.3135
H -2.3310 -0.0599 -2.5396
H -0.9938 1.3026 -0.9887

Rotational constants (GHz): 1.217, 0.276, 0.249